**Bond strengths (calculated, isolated molecules, 298.15 K, from a machine-learned potential, ±0.4 kcal/mol)**

CC(=C=O)C#N:

bond: radicals formed, bond dissociation enthalpy (kcal/mol)
C-C: [CH3] (methyl radical) + N#C[C]=C=O, 89.4
C-C: C[C]=C=O + [C]#N, 119.5
C-H: [CH2]C(=C=O)C#N + [H] (hydrogen atom), 93.5

CC(=C=O)C(=O)O:

C-C: [CH3] (methyl radical) + O=C=[C]C(=O)O, 98.6
C-C: C[C]=C=O + O=[C]O, 97.7
C-O: CC([C]=O)=C=O + [OH] (hydroxyl radical), 108.0
C-H: [CH2]C(=C=O)C(=O)O + [H] (hydrogen atom), 93.4
O-H: CC(=C=O)C([O])=O + [H] (hydrogen atom), 111.2

CC(=C=O)C(C)C:

C-C: [CH3] (methyl radical) + CC(C)[C]=C=O, 89.7
C-C: C[C]=C=O + C[CH]C (isopropyl radical), 87.5
C-C: C[CH]C(C)=C=O + [CH3] (methyl radical), 77.7
C-H: [CH2]C(=C=O)C(C)C + [H] (hydrogen atom), 89.9
C-H: C[C](C)C(C)=C=O + [H] (hydrogen atom), 87.8
C-H: [CH2]C(C)C(C)=C=O + [H] (hydrogen atom), 102.1

CC(=C=O)C(F)F:

C-C: [CH3] (methyl radical) + O=C=[C]C(F)F, 96.4
C-C: C[C]=C=O + F[CH]F, 93.9
C-F: CC(=C=O)[CH]F + [F] (fluorine atom), 113.4
C-H: [CH2]C(=C=O)C(F)F + [H] (hydrogen atom), 92.7
C-H: CC(=C=O)[C](F)F + [H] (hydrogen atom), 97.3

CC(=C=O)C(N)=O:

C-C: [CH3] (methyl radical) + NC(=O)[C]=C=O, 94.8
C-C: C[C]=C=O + N[C]=O, 90.5
C-N: CC([C]=O)=C=O + [NH2] (amino radical), 95.6
C-H: [CH2]C(=C=O)C(N)=O + [H] (hydrogen atom), 92.4
N-H: CC(=C=O)C([NH])=O + [H] (hydrogen atom), 107.7

CC(=C=O)C1CC1:

C-C: [CH3] (methyl radical) + O=C=[C]C1CC1, 85.9
C-C: C[C]=C=O + [CH]1CC1, 98.7
C-H: [CH2]C(=C=O)C1CC1 + [H] (hydrogen atom), 90.3
C-H: CC(=C=O)[C]1CC1 + [H] (hydrogen atom), 98.4
C-H: CC(=C=O)C1[CH]C1 + [H] (hydrogen atom), 108.8

CC(=C=O)C=O:

C-C: [CH3] (methyl radical) + O=C=[C]C=O, 98.3
C-C: C[C]=C=O + [CH]=O (formyl radical), 90.7
C-H: [CH2]C(=C=O)C=O + [H] (hydrogen atom), 93.7
C-H: CC([C]=O)=C=O + [H] (hydrogen atom), 90.2

CC(=C=O)CC#N:

C-C: [CH3] (methyl radical) + N#CC[C]=C=O, 93.1
C-C: C[C]=C=O + [CH2]C#N, 80.7
C-C: [CH2]C(C)=C=O + [C]#N, 107.3
C-H: [CH2]C(=C=O)CC#N + [H] (hydrogen atom), 91.4
C-H: CC(=C=O)[CH]C#N + [H] (hydrogen atom), 80.8